## Proton affinities, computed (gas phase, 298.15 K, ±0.03 eV)

### O=C(NCOc1ccccc1)C1CCC2CCCC2C1

ion formed,atom,proton affinity (eV)
[OH+]=C(NCOc1ccccc1)C1CCC2CCCC2C1,O,9.372

### COP(=O)(OC)c1ncccc1C

ion formed,atom,proton affinity (eV)
COP(=O)(OC)c1[nH+]cccc1C,N,10.052
COP(=[OH+])(OC)c1ncccc1C,O,9.702

### CNc1ccc(C(C)C)c(C=CC2Cc3ccccc3C2)c1

ion formed,atom,proton affinity (eV)
C[NH2+]c1ccc(C(C)C)c(C=CC2Cc3ccccc3C2)c1,N,9.683